Reaction thermochemistry (calculated, gas phase, 298.15 K, ±0.6 kcal/mol)

{"reaction": "COCCC(C)[N+](=O)[O-] + C ⇌ CC + COCCC[N+](=O)[O-]", "heat_of_reaction_kcal_per_mol": 6.2}
{"reaction": "COCCC(C)[N+](=O)[O-] + ClCl ⇌ COCC(Cl)C(C)[N+](=O)[O-] + Cl", "heat_of_reaction_kcal_per_mol": -27.2}
{"reaction": "COCCC(C)c1ccccc1 + O[N+](=O)[O-] ⇌ COCCC(C)c1ccc([N+](=O)[O-])cc1 + O", "heat_of_reaction_kcal_per_mol": -31.4}
{"reaction": "COCCC(C)c1ccccc1 + O[N+](=O)[O-] ⇌ COCCC(C)c1ccccc1[N+](=O)[O-] + O", "heat_of_reaction_kcal_per_mol": -28.5}
{"reaction": "COOC(C)CCCl ⇌ C=CC(C)OOC + Cl", "heat_of_reaction_kcal_per_mol": 16.3}
{"reaction": "COOC(C)CCCl + ClCl ⇌ COOC(C)C(Cl)CCl + Cl", "heat_of_reaction_kcal_per_mol": -27.6}
{"reaction": "COOC(C)CCS + C ⇌ CCCS + CCOOC", "heat_of_reaction_kcal_per_mol": 7.0}
{"reaction": "COOC(C)CCS + ClCl ⇌ COOC(CCl)CCS + Cl", "heat_of_reaction_kcal_per_mol": -26.4}